Bonds broken and formed (calculated, gas phase, 298.15 K, bond dissociation enthalpies in kJ/mol, from a machine-learned potential, ±2 kJ/mol)

O=CC1CC(Cl)CCC1=O + [H][H] -> O=CC1CCCCC1=O + Cl
Broken: C-Cl in O=CC1CC(Cl)CCC1=O 359, H-H in [H][H] 435
Formed: C-H in O=CC1CCCCC1=O 416, Cl-H in Cl 431
ΔH = 794 - 847 = -53 kJ/mol